# Conformers (computed, gas phase, atoms numbered as in the SMILES, hydrogens last, machine-learned potential, ±0.1 kcal/mol)

## C[C@@H]1C[C@@H]2CNC[C@H](N(C)[C@@H]3CC[C@@H](C=O)C3)C[C@H]2C[C@H]1Br

conformer  shape                                                                                                                                                                                ΔE (kcal/mol)
1          C7-C8-N9-C10 175°; C8-N9-C11-C12 -167°; C13-C14-C15-O16 3°; C1 on C2 equatorial; C5 on C4 equatorial; C18 on C19 equatorial; Br22 on C21 equatorial                                  0.00
2          C7-C8-N9-C10 61°; C8-N9-C11-C12 -65°; C13-C14-C15-O16 110°; C1 on C2 equatorial; C5 on C4 equatorial; C18 on C19 equatorial; Br22 on C21 equatorial; hydrogen bond N6-H···N9 2.26 Å  0.07
3          C7-C8-N9-C10 156°; C8-N9-C11-C12 -94°; C13-C14-C15-O16 117°; C1 on C2 equatorial; C5 on C4 equatorial; C18 on C19 equatorial; Br22 on C21 equatorial                                 0.47
4          C7-C8-N9-C10 -83°; C8-N9-C11-C12 53°; C13-C14-C15-O16 -115°; C1 on C2 equatorial; C5 on C4 equatorial; C18 on C19 equatorial; Br22 on C21 equatorial                                 1.09

## C[C@@H]1C[C@H]2CNC[C@@H](N(C)[C@@H]3CC[C@@H](C=O)C3)C[C@H]2C[C@H]1Br

conformer  shape                                                                                                                                            ΔE (kcal/mol)
1          C7-C8-N9-C10 73°; C8-N9-C11-C12 171°; C13-C14-C15-O16 121°; C1 on C2 equatorial; C5 on C4 axial; C18 on C19 equatorial; Br22 on C21 equatorial   0.00
2          C7-C8-N9-C10 67°; C8-N9-C11-C12 -54°; C13-C14-C15-O16 120°; C1 on C2 equatorial; C5 on C4 axial; C18 on C19 equatorial; Br22 on C21 equatorial   0.00
3          C7-C8-N9-C10 64°; C8-N9-C11-C12 -40°; C13-C14-C15-O16 -127°; C1 on C2 equatorial; C5 on C4 axial; C18 on C19 equatorial; Br22 on C21 equatorial  0.28
4          C7-C8-N9-C10 -75°; C8-N9-C11-C12 -94°; C13-C14-C15-O16 7°; C1 on C2 equatorial; C5 on C4 axial; C18 on C19 equatorial; Br22 on C21 equatorial    1.17
5          C7-C8-N9-C10 79°; C8-N9-C11-C12 175°; C13-C14-C15-O16 -2°; C1 on C2 axial; C5 on C4 equatorial; C18 on C19 axial; Br22 on C21 axial              1.62

## C[C@@H]1C[C@H]2CNC[C@H](N(C)[C@@H]3CC[C@@H](C=O)C3)C[C@H]2C[C@@H]1Br

conformer  shape                                                                                                                                        ΔE (kcal/mol)
1          C7-C8-N9-C10 -50°; C8-N9-C11-C12 175°; C13-C14-C15-O16 120°; C1 on C2 equatorial; C5 on C4 axial; C18 on C19 equatorial; Br22 on C21 axial   0.00
2          C7-C8-N9-C10 -50°; C8-N9-C11-C12 176°; C13-C14-C15-O16 0°; C1 on C2 equatorial; C5 on C4 axial; C18 on C19 equatorial; Br22 on C21 axial     0.23
3          C7-C8-N9-C10 158°; C8-N9-C11-C12 -97°; C13-C14-C15-O16 -117°; C1 on C2 equatorial; C5 on C4 axial; C18 on C19 equatorial; Br22 on C21 axial  1.39
4          C7-C8-N9-C10 151°; C8-N9-C11-C12 -93°; C13-C14-C15-O16 3°; C1 on C2 equatorial; C5 on C4 axial; C18 on C19 equatorial; Br22 on C21 axial     2.36
5          C7-C8-N9-C10 -46°; C8-N9-C11-C12 -68°; C13-C14-C15-O16 120°; C1 on C2 equatorial; C5 on C4 axial; C18 on C19 equatorial; Br22 on C21 axial   2.53

## C[C@@H]1C[C@@H]2CNCCCC[C@@H]2N1

conformer  shape                    ΔE (kcal/mol)
1          differs in other angles  0.00
2          differs in other angles  0.35
3          differs in other angles  0.65
4          differs in other angles  2.40
5          differs in other angles  2.88

## C[C@@H]1C[C@@H]2CNCCCC[C@H]2N1

conformer  shape                    ΔE (kcal/mol)
1          differs in other angles  0.00
2          differs in other angles  1.36
3          differs in other angles  2.25
4          differs in other angles  2.98
5          differs in other angles  3.32

## C[C@@H]1C[C@H]2CNCCCC[C@H]2N1

conformer  shape                    ΔE (kcal/mol)
1          differs in other angles  0.00
2          differs in other angles  0.40
3          differs in other angles  0.71
4          differs in other angles  0.81
5          differs in other angles  1.67